**Calculated conformers (isolated molecules, atoms numbered as in the SMILES, hydrogens last, machine-learned potential, ±0.4 kJ/mol)**

C1=CC(Oc2ccccc2)C=C1:

conformer: shape | energy above the lowest (kJ/mol)
1: C2-C3-O4-C5 -64°; C3-O4-C5-C6 -180° | 0.0
2: C2-C3-O4-C5 167°; C3-O4-C5-C6 -1° | 0.1
3: C2-C3-O4-C5 175°; C3-O4-C5-C6 114° | 7.6

C=C(C)C1C=CC=C1:

1: C1-C2-C4-C5 122° | 0.0
2: C1-C2-C4-C5 -108° | 4.0